## Proton affinities of COC(=O)COC(=O)C[Si](C)(C)c1cccnn1, calculated (isolated molecules, 298.15 K, ±3 kJ/mol)

ion formed: atom; proton affinity (kJ/mol)
COC(=O)COC(=O)C[Si](C)(C)c1cccn[nH+]1: N; 1015
COC(=O)COC(=O)C[Si](C)(C)c1ccc[nH+]n1: N; 981
COC(=[OH+])COC(=O)C[Si](C)(C)c1cccnn1: O; 919